**Computed geometry and vibrations of O=C(C(=O)C1CC1)c1ccc([N+](=O)[O-])cc1, C11H9NO4 (isolated molecules, Å, at the energy minimum)**

25
C11H9NO4
O -0.2499 -1.7692 -1.5319
C -0.1490 -0.7232 -0.9252
C -0.7619 0.5359 -1.5564
O -0.2492 1.6205 -1.3668
C -1.9255 0.3223 -2.4325
C -2.9532 1.4405 -2.4505
C -2.0581 1.2597 -3.6172
C 0.5886 -0.6317 0.3665
C 1.3757 -1.7276 0.7319
C 2.0546 -1.7329 1.9385
C 1.9202 -0.6310 2.7712
N 2.6311 -0.6299 4.0599
O 3.3041 -1.6119 4.3331
O 2.5021 0.3520 4.7746
C 1.1422 0.4657 2.4419
C 0.4753 0.4645 1.2235
H -2.2634 -0.6941 -2.5459
H -2.7461 2.2711 -1.7926
H -3.9853 1.1401 -2.5342
H -2.4612 0.8309 -4.5205
H -1.2527 1.9679 -3.7374
H 1.4415 -2.5687 0.0576
H 2.6720 -2.5625 2.2429
H 1.0703 1.2952 3.1268
H -0.1227 1.3163 0.9429

Vibrational wavenumbers, cm⁻¹: 21, 34, 51, 56, 76, 119, 187, 219, 233, 255, 283, 301, 368, 411, 418, 473, 516, 539, 628, 641, 694, 695, 745, 760, 802, 810, 837, 846, 855, 873, 885, 912, 953, 994, 1008, 1034, 1060, 1099, 1111, 1122, 1126, 1132, 1140, 1199, 1218, 1222, 1297, 1326, 1345, 1385, 1427, 1439, 1464, 1501, 1529, 1588, 1646, 1652, 1728, 1743, 3152, 3156, 3212, 3228, 3231, 3238, 3242, 3247, 3261
Zero-point energy: 484.5 kJ/mol
Entropy at 298.15 K (vibrations below 60 cm^-1 counted as 60): 500.5 J/(mol K)
Rotational constants (GHz): 1.735, 0.221, 0.201